# Reaction energies, calculated (gas phase, 298.15 K, machine-learned potential, ±3 kJ/mol)

reaction: ΔH (kJ/mol); ΔG (kJ/mol)
CC(=O)NCC(=S)OCc1ccc(C)cc1 + O[N+](=O)[O-] ⇌ CC(=O)NCC(=S)OCc1ccc(C)cc1[N+](=O)[O-] + O: -119; -107
CC(=O)NCC(=S)OCc1ccc(C)cc1 + ClCl ⇌ CC(=O)NCC(=S)OCc1ccc(CCl)cc1 + Cl: -111; -106
CC(=O)NCC(=S)OCc1ccc(C)cc1 + C ⇌ CC + Cc1ccc(COC(=S)CNC=O)cc1: 44; 44
CC(=O)NCC(=S)OCc1ccc(C)cc1 + O ⇌ CC(=O)O + Cc1ccc(COC(=S)CN)cc1: 28; 21
CC(=O)NCOC(=S)CC=O + C#N ⇌ CC(=O)NCOC(=S)CC(O)C#N: -61; -10
CC(=O)NCOC(=S)CC=O + CN ⇌ CN=CCC(=S)OCNC(C)=O + O: -25; -18
CC(=O)NCOC(=S)CC=O + ClCl ⇌ CC(=O)NCOC(=S)C(Cl)C=O + Cl: -94; -92
CC(=O)NCOC(=S)CC=O + ClCl ⇌ CC(=O)NC(Cl)OC(=S)CC=O + Cl: -107; -106
CC(=O)OCOC(=S)CC1CCC1 + ClCl ⇌ CC(=O)OCOC(=S)CC1(Cl)CCC1 + Cl: -136; -131
CC(=O)OCOC(=S)CC1CCC1 + [H][H] ⇌ CCCCCC(=S)OCOC(C)=O: -139; -110
CC(=O)OCOC(=S)CC1CCC1 + [H][H] ⇌ CCC(C)CC(=S)OCOC(C)=O: -147; -117
CC(=O)OCOC(=S)CC1CCC1 + C ⇌ CC(=O)OCOC=S + CCC1CCC1: 41; 29
CC(=S)OCB(O)O + C ⇌ CC + OB(O)COC=S: 37; 35
CC(=S)OCB(O)O + ClCl ⇌ OB(O)COC(=S)CCl + Cl: -105; -100
CC(=S)OCB(O)O + ClCl ⇌ CC(=S)OC(Cl)B(O)O + Cl: -121; -115